Calculated deprotonation enthalpies (isolated molecules, 298.15 K, ±0.6 kcal/mol):

NCC(=O)Cc1ccccc1

| ion formed | atom | deprotonation enthalpy (kcal/mol) |
| --- | --- | --- |
| NCC(=O)[CH-]c1ccccc1 | C | 346.5 |
| N[CH-]C(=O)Cc1ccccc1 | C | 359.9 |
| [NH-]CC(=O)Cc1ccccc1 | N | 382.0 |

OB(O)N(CC(F)(F)C(O)c1ccc[nH]1)c1nnno1

| ion formed | atom | deprotonation enthalpy (kcal/mol) |
| --- | --- | --- |
| OB(O)N(CC(F)(F)C(O)c1ccc[n-]1)c1nnno1 | N | 338.3 |
| [O-]B(O)N(CC(F)(F)C(O)c1ccc[nH]1)c1nnno1 | O | 340.9 |
| [O-]C(c1ccc[nH]1)C(F)(F)CN(B(O)O)c1nnno1 | O | 352.8 |

C#CC=CC(C=O)P(C)C

| ion formed | atom | deprotonation enthalpy (kcal/mol) |
| --- | --- | --- |
| C#CC=C[C-](C=O)P(C)C | C | 337.1 |
| [C-]#CC=CC(C=O)P(C)C | C | 364.8 |

CC(C1CCCCNC1)n1cccn1

| ion formed | atom | deprotonation enthalpy (kcal/mol) |
| --- | --- | --- |
| CC(C1CCCC[N-]C1)n1cccn1 | N | 383.6 |